**Calculated conformers (gas phase, atoms numbered as in the SMILES, hydrogens last, from a machine-learned potential, ±0.4 kJ/mol)**

CC[C@@H]1Nc2[nH]c(O)nc2[C@@H]2C[C@H](N)CN[C@@]2(/C=N/O)S1

conformer: shape | relative energy (kJ/mol)
1: C1-C2-C3-N4 -68°; N6-C7-O8-H30 -179°; C12-C13-N14-H35 -58°; N16-C17-C18-N19 -125°; C18-N19-O20-H41 -179°; C10 on C11 equatorial; N14 on C13 equatorial; C18 on C17 axial; S21 on C17 equatorial | 0.00
2: C1-C2-C3-N4 -65°; N6-C7-O8-H30 -179°; C12-C13-N14-H35 57°; N16-C17-C18-N19 7°; C18-N19-O20-H41 -179°; C10 on C11 equatorial; N14 on C13 equatorial; C18 on C17 axial; S21 on C17 equatorial | 4.54
3: C1-C2-C3-N4 -168°; N6-C7-O8-H30 -179°; C12-C13-N14-H35 58°; N16-C17-C18-N19 9°; C18-N19-O20-H41 180°; C10 on C11 equatorial; N14 on C13 equatorial; C18 on C17 axial; S21 on C17 equatorial | 6.28
4: C1-C2-C3-N4 -174°; N6-C7-O8-H30 -179°; C12-C13-N14-H35 -64°; N16-C17-C18-N19 39°; C18-N19-O20-H41 179°; C10 on C11 equatorial; N14 on C13 equatorial; C18 on C17 axial; S21 on C17 equatorial | 17.28

CC(C)(C)C1(CC(=O)c2ccno2)CCCC1

1: C1-C2-C5-C6 -52°; C2-C5-C6-C7 -169°; C5-C6-C7-O8 83°; C6-C7-C9-C10 170° | 0.00
2: C1-C2-C5-C6 67°; C2-C5-C6-C7 -175°; C5-C6-C7-O8 -4°; C6-C7-C9-C10 179° | 3.50
3: C1-C2-C5-C6 54°; C2-C5-C6-C7 -76°; C5-C6-C7-O8 -56°; C6-C7-C9-C10 176° | 4.20
4: C1-C2-C5-C6 -175°; C2-C5-C6-C7 74°; C5-C6-C7-O8 28°; C6-C7-C9-C10 -178° | 5.90
5: C1-C2-C5-C6 -165°; C2-C5-C6-C7 -60°; C5-C6-C7-O8 96°; C6-C7-C9-C10 170° | 7.08

CS/C=C(/C)CC#N

1: C1-S2-C3-C4 -142°; C3-C4-C6-C7 133° | 0.00
2: C1-S2-C3-C4 -147°; C3-C4-C6-C7 -112° | 0.67

CS/C=C(\C)CC#N

1: C1-S2-C3-C4 180°; C3-C4-C6-C7 0° | 0.00
2: C1-S2-C3-C4 155°; C3-C4-C6-C7 122° | 2.00

C/N=C/Cc1ccc([N+](=O)[O-])cc1

1: N2-C3-C4-C5 115°; C3-C4-C5-C6 -71°; C7-C8-N9-O10 0° | 0.00
2: N2-C3-C4-C5 -1°; C3-C4-C5-C6 80°; C7-C8-N9-O10 0° | 3.57

CCc1cc(C#N)c(SC)c(C(=O)OCc2onc(Cl)c2Cl)c1F

1: C1-C2-C3-C4 102°; C5-C8-S9-C10 72°; C8-C11-C12-O13 -97°; C11-C12-O14-C15 -169°; C12-O14-C15-C16 78° | 0.00
2: C1-C2-C3-C4 -100°; C5-C8-S9-C10 -93°; C8-C11-C12-O13 -86°; C11-C12-O14-C15 -168°; C12-O14-C15-C16 76° | 4.61
3: C1-C2-C3-C4 100°; C5-C8-S9-C10 -78°; C8-C11-C12-O13 110°; C11-C12-O14-C15 171°; C12-O14-C15-C16 -152° | 6.63
4: C1-C2-C3-C4 101°; C5-C8-S9-C10 78°; C8-C11-C12-O13 -108°; C11-C12-O14-C15 -170°; C12-O14-C15-C16 139° | 6.81
5: C1-C2-C3-C4 101°; C5-C8-S9-C10 -77°; C8-C11-C12-O13 107°; C11-C12-O14-C15 173°; C12-O14-C15-C16 -171° | 7.29